# Conformers, computed (gas phase, atoms numbered as in the SMILES, hydrogens last, ±0.4 kJ/mol)

## CN(C)[C@H]1[C@H](S(N)(=O)=O)CCC[C@@]2(S(N)(=O)=O)[C@@H](CN)[C@@]12Cl

conformer: shape | relative energy (kJ/mol)
1: C1-N2-C4-C5 38°; C4-C5-S6-N7 48°; C5-S6-N7-H31 -102°; C12-C13-S14-N15 -92°; C13-S14-N15-H39 -59° | 0.00
2: C1-N2-C4-C5 -10°; C4-C5-S6-N7 -71°; C5-S6-N7-H31 127°; C12-C13-S14-N15 160°; C13-S14-N15-H39 -128° | 1.05
3: C1-N2-C4-C5 -15°; C4-C5-S6-N7 171°; C5-S6-N7-H31 -119°; C12-C13-S14-N15 161°; C13-S14-N15-H39 -128° | 3.90
4: C1-N2-C4-C5 22°; C4-C5-S6-N7 167°; C5-S6-N7-H31 -119°; C12-C13-S14-N15 45°; C13-S14-N15-H39 93° | 6.63
5: C1-N2-C4-C5 157°; C4-C5-S6-N7 -69°; C5-S6-N7-H31 106°; C12-C13-S14-N15 63°; C13-S14-N15-H39 92° | 9.33

## CN(C)[C@H]1[C@@H](S(N)(=O)=O)CCC[C@]2(S(N)(=O)=O)[C@@H](CN)[C@]12Cl

1: C1-N2-C4-C5 -102°; C4-C5-S6-N7 77°; C5-S6-N7-H31 -44°; C12-C13-S14-N15 81°; C13-S14-N15-H39 97°; hydrogen bond N7-H···N2 2.17 Å | 0.00
2: C1-N2-C4-C5 -99°; C4-C5-S6-N7 83°; C5-S6-N7-H31 -76°; C12-C13-S14-N15 81°; C13-S14-N15-H39 -136° | 4.00
3: C1-N2-C4-C5 39°; C4-C5-S6-N7 67°; C5-S6-N7-H31 -104°; C12-C13-S14-N15 -71°; C13-S14-N15-H39 -54°; hydrogen bond N15-H···N20 2.03 Å | 4.18
4: C1-N2-C4-C5 168°; C4-C5-S6-N7 59°; C5-S6-N7-H31 -110°; C12-C13-S14-N15 -69°; C13-S14-N15-H39 -73°; hydrogen bond N15-H···N20 2.04 Å | 5.69
5: C1-N2-C4-C5 -101°; C4-C5-S6-N7 -157°; C5-S6-N7-H31 -130°; C12-C13-S14-N15 80°; C13-S14-N15-H39 96° | 11.27

## CN(C)[C@H]1[C@H](S)Cc2nc(C(F)F)[nH]c2C[C@]1(F)C(=O)O

1: C1-N2-C4-C5 -48°; C4-C5-S6-H30 -91°; N9-C10-C11-F12 -113°; C16-C17-C19-O20 7°; C17-C19-O21-H37 10°; hydrogen bond O21-H···N2 1.67 Å | 0.00
2: C1-N2-C4-C5 -49°; C4-C5-S6-H30 -168°; N9-C10-C11-F12 -126°; C16-C17-C19-O20 -63°; C17-C19-O21-H37 -179° | 8.86
3: C1-N2-C4-C5 -42°; C4-C5-S6-H30 62°; N9-C10-C11-F12 125°; C16-C17-C19-O20 -63°; C17-C19-O21-H37 -178° | 10.69
4: C1-N2-C4-C5 -71°; C4-C5-S6-H30 -161°; N9-C10-C11-F12 141°; C16-C17-C19-O20 122°; C17-C19-O21-H37 -179° | 11.50
5: C1-N2-C4-C5 -74°; C4-C5-S6-H30 41°; N9-C10-C11-F12 -119°; C16-C17-C19-O20 43°; C17-C19-O21-H37 -178° | 17.43

## CN(C)[C@H]1[C@H](S)Cc2nc(C(F)F)[nH]c2C[C@@]1(F)C(=O)O

1: C1-N2-C4-C5 101°; C4-C5-S6-H30 -67°; N9-C10-C11-F12 -123°; C16-C17-C19-O20 6°; C17-C19-O21-H37 178° | 0.00
2: C1-N2-C4-C5 75°; C4-C5-S6-H30 -68°; N9-C10-C11-F12 112°; C16-C17-C19-O20 -91°; C17-C19-O21-H37 10°; hydrogen bond O21-H···N2 1.70 Å | 2.28
3: C1-N2-C4-C5 145°; C4-C5-S6-H30 46°; N9-C10-C11-F12 -113°; C16-C17-C19-O20 26°; C17-C19-O21-H37 -179° | 4.69
4: C1-N2-C4-C5 102°; C4-C5-S6-H30 -70°; N9-C10-C11-F12 103°; C16-C17-C19-O20 -95°; C17-C19-O21-H37 18°; hydrogen bond O21-H···N2 1.64 Å | 5.97
5: C1-N2-C4-C5 92°; C4-C5-S6-H30 173°; N9-C10-C11-F12 113°; C16-C17-C19-O20 -92°; C17-C19-O21-H37 13°; hydrogen bond O21-H···N2 1.65 Å | 6.48

## CN(C)[C@H]1[C@@H](S)Cc2nc(C(F)F)[nH]c2C[C@@]1(F)C(=O)O

1: C1-N2-C4-C5 -38°; C4-C5-S6-H30 -60°; N9-C10-C11-F12 -123°; C16-C17-C19-O20 -100°; C17-C19-O21-H37 12°; hydrogen bond O21-H···N2 1.71 Å | 0.00
2: C1-N2-C4-C5 132°; C4-C5-S6-H30 57°; N9-C10-C11-F12 112°; C16-C17-C19-O20 46°; C17-C19-O21-H37 7° | 0.18
3: C1-N2-C4-C5 93°; C4-C5-S6-H30 84°; N9-C10-C11-F12 -129°; C16-C17-C19-O20 -98°; C17-C19-O21-H37 11°; hydrogen bond O21-H···N2 1.72 Å | 0.85
4: C1-N2-C4-C5 99°; C4-C5-S6-H30 -173°; N9-C10-C11-F12 -134°; C16-C17-C19-O20 179°; C17-C19-O21-H37 -179° | 3.47
5: C1-N2-C4-C5 179°; C4-C5-S6-H30 -142°; N9-C10-C11-F12 -113°; C16-C17-C19-O20 -6°; C17-C19-O21-H37 175° | 10.15

## CN(C)[C@H]1[C@H]2C[C@@H](S(C)(=O)=O)C[C@H]21

1: C1-N2-C4-C5 -154°; C6-C7-S8-C9 64° | 0.00
2: C1-N2-C4-C5 -153°; C6-C7-S8-C9 -61° | 4.87